# Geometry, computed (gas phase, Å, at the energy minimum)

## C[C@H]1CS[C@@H](C(=O)O[C@H]2OCOCC[C@H]2C(N)=O)O[C@@H]2C[C@H]2C1, C15H23NO6S

46
C[C@H]1CS[C@@H](C(=O)O[C@H]2OCOCC[C@H]2C(N)=O)O[C@@H]2C[C@H]2C1 C15H23NO6S
C -0.8964 -1.9356 3.6142
C -1.2548 -2.2076 2.1562
C -0.8852 -0.9784 1.3164
S -1.8283 -0.7895 -0.2375
C -0.6532 -1.0931 -1.5993
C 0.5333 -0.1512 -1.4566
O 1.6311 -0.4569 -1.0755
O 0.1729 1.0964 -1.8161
C 1.1702 2.1208 -1.6883
O 1.0681 2.9823 -2.7716
C -0.1962 3.5799 -3.0099
O -0.6843 4.3312 -1.9502
C -1.3440 3.5497 -0.9558
C -0.4001 3.0677 0.1398
C 1.0324 2.8289 -0.3300
C 1.8045 2.0513 0.7342
N 3.1525 2.2180 0.6906
O 1.2645 1.3485 1.5662
O -0.2543 -2.4100 -1.8459
C 0.2221 -3.0704 -0.7063
C 0.1471 -4.5568 -0.6544
C -0.7616 -3.7151 0.2124
C -0.5827 -3.5015 1.6858
H -1.1171 -2.8036 4.2353
H 0.1677 -1.7133 3.7099
H -1.4517 -1.0847 4.0075
H -2.3386 -2.3438 2.0846
H 0.1822 -0.9322 1.1034
H -1.1129 -0.0760 1.8824
H -1.2228 -0.7750 -2.4717
H 2.1482 1.6534 -1.7765
H -0.9136 2.8024 -3.2834
H -0.0185 4.2563 -3.8389
H -2.1182 4.1856 -0.5325
H -1.8274 2.6969 -1.4369
H -0.7926 2.1428 0.5614
H -0.3583 3.7944 0.9510
H 1.5357 3.7869 -0.4718
H 3.7151 1.6048 1.2524
H 3.5900 2.7062 -0.0674
H 1.0941 -2.6086 -0.2643
H 0.9840 -5.0744 -0.2082
H -0.3207 -5.0575 -1.4886
H -1.7819 -3.6798 -0.1437
H 0.4871 -3.4515 1.9166
H -0.9875 -4.3381 2.2611

Rotational constants (GHz): 0.413, 0.166, 0.153

## C[C@H]1CS[C@@H](C(N)=O)[C@]1(COc1ccc(N(C)C)cn1)C(F)F, C15H21F2N3O2S

44
C[C@H]1CS[C@@H](C(N)=O)[C@]1(COc1ccc(N(C)C)cn1)C(F)F C15H21F2N3O2S
C 3.0235 2.6129 -1.1360
C 1.7337 3.2518 -0.6346
C 0.6581 3.2202 -1.7153
S -0.8886 3.6853 -0.9040
C -0.3351 3.1712 0.7522
C -1.2505 2.2070 1.5030
N -2.2874 1.6765 0.8314
O -1.0168 1.9782 2.6823
C 1.1252 2.6268 0.6440
C 1.1703 1.1000 0.6470
O 0.3104 0.6458 -0.3860
C -0.0544 -0.6627 -0.3677
C 0.6132 -1.6380 0.3767
C 0.1609 -2.9408 0.2972
C -0.9420 -3.2599 -0.5056
N -1.3780 -4.5883 -0.6401
C -2.5092 -4.7972 -1.5200
C -1.5214 -5.3324 0.6016
C -1.5273 -2.1947 -1.1948
N -1.0947 -0.9296 -1.1324
C 1.8549 3.0705 1.9104
F 3.1067 2.5275 1.9608
F 2.0186 4.4185 1.9284
H 3.8019 2.6204 -0.3769
H 2.8545 1.5844 -1.4557
H 3.3885 3.1672 -2.0002
H 1.9259 4.3001 -0.3984
H 0.5646 2.2298 -2.1534
H 0.8666 3.9489 -2.4963
H -0.3150 4.0673 1.3721
H -2.8041 0.9492 1.2926
H -2.2849 1.7141 -0.1748
H 0.8268 0.7212 1.6130
H 2.1915 0.7555 0.4810
H 1.4723 -1.3985 0.9838
H 0.6852 -3.7127 0.8409
H -3.4310 -4.3261 -1.1519
H -2.2912 -4.4089 -2.5124
H -2.6835 -5.8673 -1.6052
H -2.3629 -4.9681 1.2053
H -1.6924 -6.3799 0.3635
H -0.6180 -5.2712 1.1992
H -2.3825 -2.3519 -1.8352
H 1.3177 2.7779 2.8107

Rotational constants (GHz): 0.462, 0.127, 0.122

## C[C@H]1CS[C@H](CN)C1, C6H13NS

21
C[C@H]1CS[C@H](CN)C1 C6H13NS
C -0.5000 2.6196 0.4463
C -0.2075 1.2242 -0.0814
C 1.0890 1.1621 -0.8793
S 1.5557 -0.5951 -0.9765
C 0.4398 -1.1110 0.3829
C -0.7077 -1.9757 -0.1398
N -0.3221 -3.1665 -0.8776
C -0.0439 0.1863 1.0251
H 0.2992 2.9516 1.1106
H -0.5845 3.3399 -0.3669
H -1.4338 2.6359 1.0078
H -1.0238 0.9094 -0.7365
H 0.9767 1.5561 -1.8872
H 1.8771 1.7183 -0.3707
H 1.0337 -1.7002 1.0830
H -1.3450 -1.3705 -0.7864
H -1.3161 -2.2847 0.7142
H 0.2483 -3.7709 -0.3003
H 0.2430 -2.9011 -1.6752
H -0.9773 0.0232 1.5685
H 0.6991 0.5492 1.7396

Rotational constants (GHz): 2.951, 1.172, 0.950

## C[C@H]1CS[C@](CO)(OC(=O)[C@H]2C[C@@H](Cl)C[C@H]2N(O)/C=N\O)S1, C12H19ClN2O5S2

41
C[C@H]1CS[C@](CO)(OC(=O)[C@H]2C[C@@H](Cl)C[C@H]2N(O)/C=N\O)S1 C12H19ClN2O5S2
C -1.3367 -4.7182 -1.3737
C -1.4078 -3.2992 -1.9119
C -2.6028 -2.5126 -1.3979
S -2.2821 -2.0646 0.3206
C -0.5707 -1.5532 0.0581
C 0.3281 -1.9554 1.2440
O 0.5163 -3.3445 1.3186
O -0.4499 -0.1318 -0.1889
C -0.8128 0.7326 0.7892
O -1.2452 0.4144 1.8608
C -0.6696 2.1457 0.2885
C -0.9464 3.1912 1.3622
C -0.3772 4.4428 0.7210
Cl -0.2015 5.7994 1.8629
C 0.9578 3.9810 0.1592
C 0.7095 2.5468 -0.3477
N 1.8460 1.7094 -0.0182
O 1.7846 1.4315 1.3745
C 2.1474 0.6339 -0.8293
N 3.0288 -0.2776 -0.6461
O 3.7049 -0.1031 0.5933
S 0.0560 -2.3048 -1.4856
H -0.4446 -5.2214 -1.7419
H -2.2099 -5.2847 -1.7018
H -1.3105 -4.7121 -0.2853
H -1.4255 -3.3077 -3.0035
H -3.5099 -3.1177 -1.4062
H -2.7642 -1.6167 -1.9945
H 1.2728 -1.4177 1.1249
H -0.1395 -1.6438 2.1721
H 0.8931 -3.6207 0.4762
H -1.4122 2.2430 -0.5089
H -1.9992 3.2752 1.6176
H -0.3859 2.9499 2.2649
H -1.0368 4.8068 -0.0656
H 1.3531 4.6365 -0.6128
H 1.6776 3.9316 0.9746
H 0.6360 2.5211 -1.4330
H 2.6549 1.0515 1.5652
H 1.6477 0.5960 -1.7870
H 4.3260 -0.8331 0.5916

Rotational constants (GHz): 0.418, 0.135, 0.117

## C[C@H]1CS[C@H](F)[C@@H](N(C)N)C1, C7H15FN2S

26
C[C@H]1CS[C@H](F)[C@@H](N(C)N)C1 C7H15FN2S
C 2.5031 1.4642 -1.4082
C 1.4036 0.4141 -1.3027
C 2.0132 -0.9524 -1.0229
S 0.7812 -2.2740 -0.9844
C -0.2291 -1.5442 0.3306
F -1.2757 -2.4250 0.5532
C -0.7632 -0.1691 -0.0388
N -1.7018 0.3891 0.9351
C -3.0653 -0.1088 0.8400
N -1.1768 0.2771 2.2545
C 0.4029 0.8016 -0.2181
H 3.0544 1.5363 -0.4691
H 2.0823 2.4458 -1.6239
H 3.2121 1.2173 -2.1984
H 0.8763 0.3514 -2.2590
H 2.7191 -1.2351 -1.8037
H 2.5557 -0.9386 -0.0739
H 0.3531 -1.4905 1.2508
H -1.3076 -0.2654 -0.9805
H -3.7098 0.5369 1.4354
H -3.1730 -1.1400 1.1924
H -3.3954 -0.0593 -0.1960
H -1.5329 -0.5680 2.6994
H -1.5248 1.0635 2.7866
H -0.0220 1.7810 -0.4402
H 0.9204 0.8919 0.7417

Rotational constants (GHz): 1.342, 0.740, 0.537